Reaction energies (calculated, gas phase, 298.15 K, from a machine-learned potential, ±0.02 eV)

{"reaction": "CC(O)C(O)S(C)=O ⇌ CC(=O)C(O)S(C)=O + [H][H]", "type": "loss of hydrogen from the alcohol", "heat_of_reaction_ev": 0.765, "gibbs_energy_of_reaction_ev": 0.343}